Electron affinities of radicals (calculated, gas phase, 298.15 K, ±0.6 kcal/mol):

radical: anion | electron affinity (kcal/mol)
[C]#Cc1cc2ccc(-c3ccccc3)cc2o1: [C-]#Cc1cc2ccc(-c3ccccc3)cc2o1 | 77.7
[C]#Cc1cc2ccc(C(=O)O)cc2o1: [C-]#Cc1cc2ccc(C(=O)O)cc2o1 | 84.4
C#Cc1cc2ccc(C([O])=O)cc2o1: C#Cc1cc2ccc(C(=O)[O-])cc2o1 | 86.3
[C]#Cc1cc2ccc(C(C)(C)C)cc2o1: [C-]#Cc1cc2ccc(C(C)(C)C)cc2o1 | 75.1
[C]#Cc1cc2ccc(C(C)=O)cc2o1: [C-]#Cc1cc2ccc(C(C)=O)cc2o1 | 83.9
C#Cc1cc2ccc(C([CH2])=O)cc2o1: C#Cc1cc2ccc(C([CH2-])=O)cc2o1 | 51.3